# Computed heats of reaction (isolated molecules, 298.15 K, from a machine-learned potential, ±0.6 kcal/mol)

reaction	type	reaction enthalpy (kcal/mol)	ΔG (kcal/mol)	log10 K
CC(=O)OCC(=O)Cl + ClCl ⇌ O=C(Cl)COC(=O)CCl + Cl	chlorination of a saturated carbon	-21.9	-21.0	15.4
CC(=O)OCC(=O)Cl + O ⇌ CC(=O)OCC(=O)O + Cl	hydrolysis of the acyl chloride	-9.4	-8.7	6.4
CC(=O)OCC(=O)Cl + O ⇌ CC(=O)O + O=C(Cl)CO	hydrolysis of the C(=O)-O bond	2.0	0.2	-0.1
CC(=O)OCC(=O)Cl + ClCl ⇌ CC(=O)OC(Cl)C(=O)Cl + Cl	chlorination of a saturated carbon	-23.5	-22.8	16.7